Geometry, computed (isolated molecules, Å, at the energy minimum):

C[S@@](=O)C/N=C\c1ccc(Cl)cc1, C9H10ClNOS:

Rotational constants (GHz): 1.607, 0.269, 0.240

23
C[S@@](=O)C/N=C\c1ccc(Cl)cc1
S 1.7879 1.5397 1.6946
C -0.5927 -0.9622 -3.3303
C 1.5937 1.1760 3.4390
H 1.3317 -0.2511 -0.6404
H 0.9894 1.9549 3.9014
H 2.5958 1.1771 3.8593
H 1.4670 -0.4177 -3.1138
H 0.0049 1.6054 0.1587
C -0.9181 -0.6730 0.9048
C 0.4510 -0.4981 -1.2194
C -1.7989 -1.2401 -2.6991
H -1.4342 -1.5207 1.3533
C 0.0215 1.4597 1.2418
H 1.1236 0.2033 3.5466
O 2.4579 0.3608 1.0891
C 0.5339 -0.6035 -2.6032
H -0.4305 2.3231 1.7329
N -0.6084 0.2611 1.7185
H -2.6590 -1.5315 -3.2830
H -2.7998 -1.3749 -0.8146
Cl -0.4910 -1.0885 -5.0526
C -0.7573 -0.7525 -0.5669
C -1.8685 -1.1471 -1.3169

NCCC(O)(O)[N+](=O)[O-], C3H8N2O4:

Rotational constants (GHz): 2.624, 1.284, 1.105

17
NCCC(O)(O)[N+](=O)[O-]
N -1.9890 0.3699 0.5304
H -2.9017 0.2434 0.1162
C 0.9567 0.4749 -0.1424
O 0.6861 -1.0763 -1.9684
N 1.3560 -0.1580 -1.5281
H -0.7371 1.3648 -0.2168
H 0.8561 -1.4790 0.6986
H 2.6345 1.3425 -0.2038
O 0.1938 1.5586 -0.4782
C -1.1842 -0.8560 0.4073
O 2.1379 0.8296 0.4469
H -1.2671 -1.2092 -0.6161
H -2.1324 0.6100 1.5030
H -1.5313 -1.6543 1.0667
H 0.3523 -0.1673 1.7494
O 2.2958 0.3675 -2.0991
C 0.2736 -0.5610 0.7344

COB(OC)c1c(N)nc(N)c([N+](=O)[O-])c1C=O, C8H11BN4O5:

Rotational constants (GHz): 0.699, 0.318, 0.248

29
COB(OC)c1c(N)nc(N)c([N+](=O)[O-])c1C=O
C -1.7905 0.2823 1.3640
H 3.2478 -1.0619 -2.6454
C -2.6104 0.8441 0.3578
N -2.2841 0.0522 2.6827
C 0.4914 -0.6415 2.0323
C -0.5013 -0.1660 1.0164
H 3.4010 1.7982 0.1814
H 3.2626 -2.3814 -1.4651
O 1.3117 -1.4839 1.7482
H -4.1873 1.3974 1.5195
O 1.4185 -1.4825 -1.7516
O -3.3000 0.6460 3.0596
O -1.6781 -0.7450 3.3972
H 1.7026 1.6282 0.6591
N -0.7173 0.3423 -2.5629
O 2.5418 0.0576 -0.4172
C -0.0663 -0.1128 -0.2908
H -4.3500 1.6631 -0.2151
C -1.0285 0.3481 -1.2415
H -1.4779 0.5325 -3.1905
B 1.3769 -0.5394 -0.7672
N -3.8224 1.3717 0.5856
H 0.5015 -0.1399 3.0058
H -0.0094 -0.3075 -2.8623
C 2.6480 1.0991 0.5347
H 2.9631 0.6869 1.4913
C 2.6842 -1.9064 -2.2542
H 2.4908 -2.6223 -3.0470
N -2.2182 0.8411 -0.9249